**Reaction enthalpies from bond strengths (computed, gas phase, 298.15 K, bond dissociation enthalpies in kcal/mol, ±0.4 kcal/mol)**

CC=C=C[SiH3] + CCl → C + [SiH3]C=C=CCCl; broken H-C in CC=C=C[SiH3] 88.9, C-Cl in CCl 83.6; formed H-C in C 104.7, C-Cl in [SiH3]C=C=CCCl 71.0; ΔH 172.5 - 175.7 = -3.2 kcal/mol